Calculated positions (Å) and forces (kJ/mol/Å, ±0.9), distorted molecules. Atoms in the order of the SMILES, hydrogens last

C=COCC(=C)C1CCC1:

Energy above the relaxed shape: 495.7 kJ/mol

C1: at (1.231, 0.387, -3.792); force (-260.9, -138.8, 237.1)
C2: at (1.474, 0.977, -2.569); force (408.9, 409.5, -850.8)
O3: at (1.296, 0.596, -1.430); force (-64.0, -60.1, 709.1)
C4: at (0.626, -0.542, -1.120); force (38.2, -247.9, 126.1)
C5: at (0.446, -0.866, 0.349); force (263.4, -370.3, -106.5)
C6: at (0.978, -2.068, 0.754); force (-287.6, -22.9, 318.7)
C7: at (-0.161, 0.027, 1.218); force (163.5, 832.4, -361.9)
C8: at (-0.613, -0.042, 2.560); force (-127.1, 201.5, 154.3)
C9: at (-1.826, 1.015, 2.275); force (679.9, 62.9, -192.3)
C10: at (-1.635, 0.814, 0.676); force (256.5, -575.9, 797.4)
H11: at (1.310, 0.881, -4.771); force (18.3, -35.8, 82.9)
H12: at (0.475, -0.510, -3.603); force (160.3, 161.9, -127.3)
H13: at (2.229, 1.894, -2.556); force (-179.3, -151.1, -18.1)
H14: at (1.092, -1.396, -1.581); force (79.5, -38.0, -9.6)
H15: at (-0.305, -0.613, -1.528); force (-289.3, 69.5, -136.3)
H16: at (0.692, -2.451, 1.895); force (90.5, 114.8, -282.4)
H17: at (1.079, -2.909, 0.102); force (93.6, -2.7, -54.1)
H18: at (0.646, 1.028, 1.046); force (-196.3, -203.7, 81.0)
H19: at (0.127, 0.120, 3.357); force (-55.0, -3.8, -16.3)
H20: at (-1.062, -0.947, 2.603); force (-133.2, -314.0, 108.9)
H21: at (-1.354, 1.936, 2.636); force (-66.1, 24.1, -39.7)
H22: at (-2.688, 0.840, 2.712); force (-407.1, -84.0, 181.0)
H23: at (-2.088, -0.109, 0.573); force (-199.0, -97.8, -192.1)
H24: at (-1.524, 1.625, 0.189); force (12.3, 470.1, -409.2)

OC(O)([SiH3])Cc1cccs1:

Energy above the relaxed shape: 111.1 kJ/mol

O1: at (1.568, 0.545, 0.701); force (-87.5, -52.6, 151.4)
C2: at (0.376, -0.467, 1.338); force (529.8, 317.5, -245.6)
O3: at (0.857, -1.660, 0.927); force (-95.5, -202.1, -29.1)
Si4: at (0.597, -0.031, 3.117); force (-26.1, 0.9, 95.2)
C5: at (-0.798, -0.016, 0.610); force (-207.5, -65.9, -10.6)
C6: at (-0.756, 0.003, -0.885); force (26.9, -11.7, -5.5)
C7: at (-0.618, 1.105, -1.692); force (-7.7, 0.0, 8.8)
C8: at (-0.578, 0.784, -3.076); force (-4.5, -2.8, 5.1)
C9: at (-0.687, -0.560, -3.295); force (1.3, -1.3, 2.7)
S10: at (-0.820, -1.432, -1.829); force (-0.9, 0.9, -0.7)
H11: at (1.449, 0.570, -0.258); force (-30.5, -22.4, 23.5)
H12: at (1.785, -1.808, 1.136); force (-22.1, 51.3, 23.8)
H13: at (-0.470, -0.854, 3.717); force (-1.1, 1.5, 36.1)
H14: at (0.370, 1.390, 3.443); force (-1.2, -6.3, -17.5)
H15: at (1.912, -0.471, 3.620); force (-3.1, -2.9, -17.3)
H16: at (-1.500, -0.766, 0.975); force (-94.2, 10.6, -33.0)
H17: at (-1.141, 0.961, 0.955); force (19.4, -14.2, 14.6)
H18: at (-0.570, 2.110, -1.298); force (4.0, -1.9, -0.6)
H19: at (-0.482, 1.511, -3.866); force (0.3, 1.7, -0.8)
H20: at (-0.689, -1.082, -4.237); force (0.1, -0.4, -0.6)

C=C/C=C(\C#CC)C(=O)CO:

Energy above the relaxed shape: 138.4 kJ/mol

C1: at (-1.237, 1.167, 3.515); force (142.0, -51.8, -221.9)
C2: at (-1.124, 0.685, 2.255); force (373.1, 76.7, -1.6)
C3: at (0.264, 0.659, 1.544); force (-243.5, 78.4, 346.9)
C4: at (0.462, 0.175, 0.331); force (167.5, 31.1, 77.6)
C5: at (-0.549, -0.353, -0.416); force (-531.3, -229.7, -554.4)
C6: at (-1.433, -0.713, -1.272); force (478.4, 166.9, 432.5)
C7: at (-2.436, -1.244, -2.129); force (26.9, 231.0, -272.1)
C8: at (1.860, 0.189, -0.123); force (73.5, -104.8, -389.8)
O9: at (2.803, 0.637, 0.458); force (74.2, 52.3, 120.5)
C10: at (2.202, -0.350, -1.635); force (-380.5, 220.0, 99.1)
O11: at (3.491, -0.164, -1.965); force (262.2, 93.4, 263.6)
H12: at (-0.384, 1.567, 4.030); force (12.0, 2.1, 16.3)
H13: at (-2.165, 1.168, 3.953); force (-184.2, 10.7, 117.1)
H14: at (-1.895, 0.307, 1.657); force (-121.0, -41.9, -38.2)
H15: at (1.111, 1.014, 2.136); force (-21.5, -2.5, -30.1)
H16: at (-2.774, -2.151, -1.810); force (-95.6, -236.3, 75.4)
H17: at (-3.250, -0.525, -2.189); force (-34.7, -10.1, 17.2)
H18: at (-2.099, -1.313, -3.206); force (-2.9, -14.4, 116.3)
H19: at (1.761, -1.333, -1.699); force (44.4, -78.5, -14.1)
H20: at (1.497, 0.288, -2.312); force (97.2, -77.5, 93.8)
H21: at (3.939, 0.233, -1.081); force (-136.5, -114.8, -254.0)